Distorted molecules, computed positions (Å), displacements from the relaxed shape (Å), forces (eV/Å, ±0.009) and work on the way back, half of force times distance (eV). Atoms in the order of the SMILES, hydrogens last

CP(C)/C=C/CF:

atom,x (Å),y (Å),z (Å),dx (Å),dy (Å),dz (Å),Fx (eV/Å),Fy (eV/Å),Fz (eV/Å),work (eV)
C1,-1.984,1.218,-0.011,0.030,-0.023,-0.007,-1.364,1.710,0.681,0.043
P2,-0.357,1.092,-0.746,0.010,0.027,0.055,-0.050,-0.678,-1.974,0.064
C3,-0.846,-0.050,-2.198,0.012,-0.018,-0.006,0.582,1.986,-0.947,0.012
C4,0.326,-0.187,0.283,-0.027,-0.008,-0.020,1.491,-0.235,1.281,0.032
C5,1.566,-0.004,0.811,-0.005,0.022,-0.014,-0.911,-1.369,0.074,0.013
C6,2.232,-0.999,1.736,-0.003,0.001,-0.002,-0.366,1.046,-0.240,-0.001
F7,1.419,-2.071,1.932,-0.018,0.033,-0.038,-0.423,-0.584,0.452,0.014
H8,-1.874,1.753,0.960,0.034,-0.018,0.019,-0.149,-0.377,-0.562,0.004
H9,-2.473,0.281,0.175,0.010,0.007,-0.005,-0.125,-0.594,0.084,0.003
H10,-2.695,1.843,-0.623,-0.031,0.013,0.029,0.853,-0.544,0.418,0.011
H11,-1.514,0.494,-2.913,-0.019,-0.032,-0.034,0.533,-0.180,0.619,0.013
H12,0.049,-0.335,-2.783,0.019,0.016,-0.046,-0.437,0.003,0.484,0.015
H13,-1.395,-0.896,-1.878,0.004,0.017,-0.033,-0.349,-1.023,0.526,0.018
H14,-0.227,-1.098,0.563,-0.012,-0.025,0.016,0.194,0.466,-0.212,0.009
H15,2.179,0.836,0.576,0.025,-0.024,-0.017,0.114,0.678,-0.217,0.005
H16,3.145,-1.377,1.318,-0.029,-0.025,0.008,0.592,-0.044,-0.312,0.009
H17,2.470,-0.511,2.694,0.021,0.025,-0.009,-0.186,-0.262,-0.155,0.005

Sum of the work: 0.268 eV. Energy above the relaxed shape: 0.272 eV

N#CC/C=C\C=N\CCl:

atom,x (Å),y (Å),z (Å),dx (Å),dy (Å),dz (Å),Fx (eV/Å),Fy (eV/Å),Fz (eV/Å),work (eV)
N1,-2.281,1.818,3.267,-0.058,0.065,-0.022,-1.461,1.506,2.217,-0.067
C2,-1.710,1.184,2.523,-0.016,-0.024,0.105,2.530,-2.129,-4.074,0.209
C3,-1.042,0.506,1.317,-0.009,-0.032,0.020,1.194,3.981,1.891,0.050
C4,-0.960,1.342,0.104,0.002,-0.087,0.016,-1.657,3.950,-0.003,0.174
C5,-0.275,1.142,-1.026,-0.025,-0.036,-0.005,1.320,-4.378,2.864,-0.055
C6,0.633,-0.011,-1.308,0.042,-0.020,-0.051,-3.035,-1.702,4.536,0.162
N7,0.541,-1.065,-0.441,-0.043,-0.049,0.052,0.728,3.587,-2.885,0.179
C8,1.442,-2.118,-0.748,-0.042,-0.044,0.114,0.475,0.116,-1.240,0.083
Cl9,2.762,-2.157,0.465,0.038,0.101,0.057,-0.561,-0.471,-0.129,0.038
H10,-0.045,0.174,1.441,-0.006,-0.038,-0.157,0.812,-0.608,1.082,0.076
H11,-1.582,-0.256,1.019,-0.006,0.122,-0.044,-2.696,-4.285,-0.782,0.236
H12,-1.538,2.361,0.167,-0.003,0.015,0.039,1.065,-2.036,-0.263,0.022
H13,-0.272,1.816,-1.733,-0.001,-0.096,0.083,-0.303,3.592,-3.436,0.315
H14,1.210,0.090,-2.185,-0.030,0.041,-0.048,1.088,-0.519,-0.842,0.007
H15,0.838,-2.998,-0.901,-0.108,0.018,0.003,0.279,-0.859,0.985,0.021
H16,1.943,-1.996,-1.711,-0.073,-0.105,0.087,0.222,0.254,0.077,0.018

Sum of the work: 1.467 eV. Energy above the relaxed shape: 1.487 eV

CCOC(=S)CCF:

atom,x (Å),y (Å),z (Å),dx (Å),dy (Å),dz (Å),Fx (eV/Å),Fy (eV/Å),Fz (eV/Å),work (eV)
C1,-2.849,0.450,-0.349,0.000,0.000,0.000,-0.038,0.028,-0.009,0.000
C2,-1.665,0.616,0.566,0.000,0.000,0.000,0.583,-0.197,0.015,0.000
O3,-0.599,-0.182,0.020,0.000,0.000,0.000,1.991,-0.049,1.044,0.000
C4,0.684,-0.186,0.714,0.117,0.000,0.064,-4.555,-0.537,-3.173,0.368
S5,0.914,0.623,2.025,0.000,0.000,0.000,0.792,1.129,2.080,0.000
C6,1.563,-1.043,-0.087,0.000,0.000,0.000,1.146,-0.388,0.051,0.000
C7,2.736,-0.232,-0.592,0.000,0.000,0.000,0.224,-0.114,-0.166,0.000
F8,2.289,0.686,-1.530,0.000,0.000,0.000,0.006,-0.025,0.046,0.000
H9,-3.686,1.036,0.028,0.000,0.000,0.000,0.002,-0.004,-0.007,0.000
H10,-3.155,-0.592,-0.402,0.000,0.000,0.000,0.010,-0.005,0.003,0.000
H11,-2.611,0.795,-1.353,0.000,0.000,0.000,0.006,-0.009,0.010,0.000
H12,-1.321,1.648,0.624,0.000,0.000,0.000,-0.083,0.072,0.011,0.000
H13,-1.866,0.272,1.580,0.000,0.000,0.000,-0.095,0.023,0.053,0.000
H14,1.069,-1.537,-0.922,0.000,0.000,0.000,-0.215,0.204,0.192,0.000
H15,1.946,-1.798,0.600,0.000,0.000,0.000,0.191,-0.157,-0.126,0.000
H16,3.203,0.320,0.221,0.000,0.000,0.000,0.019,-0.012,-0.014,0.000
H17,3.466,-0.876,-1.080,0.000,0.000,0.000,0.015,0.039,-0.012,0.000

Sum of the work: 0.368 eV. Energy above the relaxed shape: 0.402 eV